# Calculated bonds broken and formed (isolated molecules, 298.15 K, bond dissociation enthalpies in kJ/mol, ±1.9 kJ/mol)

C#Cn1nccn1 + Cl → C#Cn1ncc(Cl)n1 + [H][H]: ΔH 78.7 kJ/mol
  broken: C-H in C#Cn1nccn1 501.3, Cl-H in Cl 431.1
  formed: C-Cl in C#Cn1ncc(Cl)n1 418.3, H-H in [H][H] 435.4